## Calculated vibrations (gas phase, harmonic)

### COC(=O)/C=N/Cc1ccc(C)cc1, C11H13NO2

Frequencies (harmonic, cm-1): 14, 27, 30, 39, 95, 123, 143, 162, 204, 251, 286, 309, 322, 374, 408, 414, 478, 498, 585, 650, 706, 721, 748, 780, 821, 853, 853, 888, 957, 970, 987, 1004, 1022, 1041, 1056, 1065, 1085, 1132, 1186, 1202, 1222, 1232, 1233, 1246, 1322, 1336, 1343, 1357, 1388, 1418, 1445, 1482, 1495, 1496, 1498, 1503, 1507, 1556, 1626, 1666, 1703, 1779, 2999, 3039, 3064, 3066, 3067, 3105, 3128, 3147, 3167, 3171, 3183, 3184, 3194
Zero-point energy: 138.5 kcal/mol
Entropy at 298.15 K (vibrations below 60 cm^-1 counted as 60): 502.0 J/(mol K)
Rotational constants (GHz): 1.621, 0.260, 0.244

### COC(=O)/C=N\Cc1ccc(C)cc1, C11H13NO2

Frequencies (harmonic, cm-1): 7, 16, 31, 57, 80, 139, 158, 165, 193, 260, 318, 343, 371, 395, 402, 415, 484, 508, 560, 651, 702, 724, 762, 786, 828, 856, 860, 922, 944, 960, 984, 990, 1000, 1034, 1036, 1043, 1065, 1131, 1186, 1202, 1214, 1230, 1237, 1244, 1257, 1328, 1348, 1367, 1410, 1417, 1445, 1478, 1496, 1497, 1503, 1507, 1510, 1555, 1625, 1664, 1698, 1785, 3038, 3062, 3067, 3104, 3126, 3126, 3140, 3150, 3167, 3171, 3185, 3186, 3198
Zero-point energy: 138.8 kcal/mol
Entropy at 298.15 K (vibrations below 60 cm^-1 counted as 60): 497.8 J/(mol K)
Rotational constants (GHz): 1.650, 0.309, 0.278